## Geometry of CC(=O)Nc1cccc(C(N)=O)c1, C9H10N2O2 (calculated, isolated molecules, Å, at the energy minimum)

23
CC(=O)Nc1cccc(C(N)=O)c1 C9H10N2O2
H 0.039 2.300 1.386
C -0.241 -1.909 -0.047
C 0.051 -0.116 2.047
H -0.230 -3.445 1.433
C -0.390 -2.927 -1.138
H 0.326 -1.630 -2.581
H 0.169 0.584 2.864
H -0.272 -0.154 -1.315
C -0.023 -1.478 2.304
H -0.176 4.300 0.439
H 0.040 -1.831 3.323
N -0.155 -2.492 -2.406
C -0.029 0.358 0.736
N 0.031 1.750 0.545
C -0.181 -0.543 -0.316
O 0.241 1.911 -1.722
C -0.169 -2.381 1.260
C 0.330 3.932 -0.451
C 0.190 2.439 -0.629
H -0.072 4.422 -1.332
H 1.389 4.177 -0.376
H -0.151 -3.193 -3.124
O -0.719 -4.074 -0.899

Rotational constants (GHz): 1.429, 0.488, 0.366